## Enthalpies of isomers, computed (isolated molecules, 298.15 K, ±0.3 kcal/mol)

### C8H14O2

isomer	enthalpy above the lowest of these (kcal/mol)
CC(C)(CC(=O)O)C1CC1	0.0
C=CCC(O)(O)CC(=C)C	14.4
C=C(C)/C=C/OCCCO	31.6
C#CC[C@H](CO)CCOC	52.3

### C13H17NOS

isomer	enthalpy above the lowest of these (kcal/mol)
CCSc1cccc(/C=N/[C@H]2CCCO2)c1	0.0
CCSc1cccc(/C=N\[C@H]2CCCO2)c1	5.4

### C3H10BNO

isomer	enthalpy above the lowest of these (kcal/mol)
NBCCCO	0.0
COCCBN	7.9